# (CaF2)3 clusters (machine-learned potential, ±0.5 kcal/mol), computed

isomer  shape      neighbours per atom  relative energy (kcal/mol)
A       compact    2.9                  0
B       flattened  2.7                  8
C       flattened  2.4                  11
D       long       2.4                  12
E       long       2.2                  14

Isomer A (Å):
F (0.38, -1.47, 0.04); Ca (-0.80, 0.25, 1.35); F (1.45, 0.58, 1.58); F (-2.18, -0.46, -0.32); Ca (-0.68, -0.75, -1.74); F (0.09, 1.06, -0.78); F (1.42, -0.72, -2.37); Ca (1.96, -0.00, -0.36); F (-1.81, 0.67, 3.04)

Neighbours:
Ca: 2 with 4 F, 1 with 5 F
F: 3 with 2 Ca, 2 with 3 Ca, 1 with 1 Ca

Isomer B (Å):
9
Ca3F6
F       0.640      0.344      0.058
Ca      1.789     -1.447      0.801
Ca      2.628      0.991     -0.958
F       0.016     -2.470      0.266
F      -1.727     -0.886     -2.873
F       3.142      2.541     -2.101
Ca     -0.364     -1.121     -1.437
F       1.960     -1.182     -1.430
F       3.397     -0.072      0.815

Neighbours:
Ca: 3 with 4 F
F: 2 with 3 Ca, 2 with 2 Ca, 2 with 1 Ca

Isomer C (Å):
F (-0.17, -0.72, -0.34); F (-2.89, -0.70, 0.22); F (-1.28, -1.82, -2.63); F (-1.56, -4.29, 0.15); F (-1.13, 2.23, 1.98); Ca (-0.10, -0.14, -2.39); Ca (-1.81, -2.43, -0.53); Ca (-1.58, 1.01, 0.46); F (-1.08, 1.54, -1.67)

Neighbours:
Ca: 2 with 4 F, 1 with 3 F
F: 3 with 2 Ca, 2 with 1 Ca, 1 with 3 Ca

* * *

# (LiMg)4 clusters (machine-learned potential, ±0.05 eV)

isomer	shape	relative energy (eV)
A	long	0.0
B	long	0.1
C	compact	0.1
D	compact	0.1

Isomer A (Å):
8
Li4Mg4
Mg     -0.716     -1.031     -2.061
Mg     -0.154      0.367      0.704
Mg      0.672     -2.513      0.220
Li      0.227      0.525     -4.346
Li      1.831      0.085     -1.628
Li     -2.110     -1.729      0.564
Mg     -0.610      2.072     -1.855
Li     -0.208     -1.508      2.928

Isomer B (Å):
atom,x,y,z
Mg,0.241,-0.381,1.563
Li,2.082,-1.195,-0.596
Mg,1.737,1.630,-0.154
Li,-2.352,-0.063,-3.355
Mg,0.440,0.657,-2.836
Mg,-1.040,-1.360,-1.110
Li,3.019,0.324,2.108
Li,-1.391,1.466,-0.679

Isomer C (Å):
8
Li4Mg4
Li      3.260     -0.450      2.224
Mg      0.246     -0.284     -1.573
Mg      0.689     -1.466      1.240
Li      1.404      1.489      0.940
Mg      3.126     -0.308     -0.814
Li     -1.388      0.517      1.480
Mg      0.807      0.118      3.717
Li     -1.449     -1.751      3.411

* * *

# K2O clusters by size (errors not measured)

units  shape      neighbours per atom  binding energy per unit, from single units (kcal/mol)
2      flat       2.0                  22.2
3      flattened  2.7                  30.7
4      compact    3.0                  35.6
5      round      3.3                  39.9